**Conformers, computed (gas phase, atoms numbered as in the SMILES, hydrogens last, from a machine-learned potential, ±0.4 kJ/mol)**

C=C[C@@H](S/C=C\COC)c1ccco1

conformer: shape | ΔE (kJ/mol)
1: C1-C2-C3-S4 8°; C2-C3-S4-C5 70°; C3-S4-C5-C6 138°; C5-C6-C7-O8 -120°; C6-C7-O8-C9 71° | 0.0
2: C1-C2-C3-S4 111°; C2-C3-S4-C5 -177°; C3-S4-C5-C6 -136°; C5-C6-C7-O8 122°; C6-C7-O8-C9 -70° | 0.3
3: C1-C2-C3-S4 112°; C2-C3-S4-C5 -66°; C3-S4-C5-C6 -151°; C5-C6-C7-O8 131°; C6-C7-O8-C9 -72° | 1.9
4: C1-C2-C3-S4 -1°; C2-C3-S4-C5 70°; C3-S4-C5-C6 -152°; C5-C6-C7-O8 147°; C6-C7-O8-C9 178° | 2.4
5: C1-C2-C3-S4 108°; C2-C3-S4-C5 174°; C3-S4-C5-C6 -142°; C5-C6-C7-O8 145°; C6-C7-O8-C9 180° | 4.9

C=C[C@@H](S/C=C\Cc1ccccc1)C(=C)C

1: C1-C2-C3-S4 118°; C2-C3-S4-C5 73°; C3-S4-C5-C6 -158°; C5-C6-C7-C8 -103°; C6-C7-C8-C9 69° | 0.0
2: C1-C2-C3-S4 -1°; C2-C3-S4-C5 72°; C3-S4-C5-C6 172°; C5-C6-C7-C8 -112°; C6-C7-C8-C9 -126° | 0.2
3: C1-C2-C3-S4 -141°; C2-C3-S4-C5 -172°; C3-S4-C5-C6 -160°; C5-C6-C7-C8 -103°; C6-C7-C8-C9 62° | 0.5
4: C1-C2-C3-S4 120°; C2-C3-S4-C5 -59°; C3-S4-C5-C6 173°; C5-C6-C7-C8 -113°; C6-C7-C8-C9 61° | 2.0
5: C1-C2-C3-S4 118°; C2-C3-S4-C5 -62°; C3-S4-C5-C6 179°; C5-C6-C7-C8 110°; C6-C7-C8-C9 101° | 2.2

C=C[C@@H](S/C=C/Cc1ccccc1)C1CC1

1: C1-C2-C3-S4 -123°; C2-C3-S4-C5 -163°; C3-S4-C5-C6 -146°; C5-C6-C7-C8 -9°; C6-C7-C8-C9 97° | 0.0
2: C1-C2-C3-S4 -122°; C2-C3-S4-C5 66°; C3-S4-C5-C6 148°; C5-C6-C7-C8 -110°; C6-C7-C8-C9 -119° | 0.7
3: C1-C2-C3-S4 115°; C2-C3-S4-C5 -66°; C3-S4-C5-C6 136°; C5-C6-C7-C8 119°; C6-C7-C8-C9 131° | 1.1
4: C1-C2-C3-S4 -9°; C2-C3-S4-C5 -65°; C3-S4-C5-C6 144°; C5-C6-C7-C8 116°; C6-C7-C8-C9 125° | 2.8
5: C1-C2-C3-S4 123°; C2-C3-S4-C5 74°; C3-S4-C5-C6 151°; C5-C6-C7-C8 8°; C6-C7-C8-C9 83° | 4.3

C=C[C@@H](S/C=C\Cc1ccccc1)C1CC1

1: C1-C2-C3-S4 116°; C2-C3-S4-C5 -62°; C3-S4-C5-C6 -153°; C5-C6-C7-C8 122°; C6-C7-C8-C9 116° | 0.0
2: C1-C2-C3-S4 118°; C2-C3-S4-C5 -61°; C3-S4-C5-C6 -177°; C5-C6-C7-C8 -107°; C6-C7-C8-C9 -122° | 0.6
3: C1-C2-C3-S4 118°; C2-C3-S4-C5 -59°; C3-S4-C5-C6 175°; C5-C6-C7-C8 107°; C6-C7-C8-C9 102° | 1.0
4: C1-C2-C3-S4 -118°; C2-C3-S4-C5 52°; C3-S4-C5-C6 151°; C5-C6-C7-C8 -125°; C6-C7-C8-C9 71° | 2.6
5: C1-C2-C3-S4 119°; C2-C3-S4-C5 -66°; C3-S4-C5-C6 -164°; C5-C6-C7-C8 -105°; C6-C7-C8-C9 59° | 2.8

C=C[C@@H](S/C=C/Cc1ccccc1)C1CCC1

1: C1-C2-C3-S4 115°; C2-C3-S4-C5 -63°; C3-S4-C5-C6 -140°; C5-C6-C7-C8 -120°; C6-C7-C8-C9 -131° | 0.0
2: C1-C2-C3-S4 117°; C2-C3-S4-C5 -63°; C3-S4-C5-C6 -144°; C5-C6-C7-C8 115°; C6-C7-C8-C9 124° | 0.1
3: C1-C2-C3-S4 119°; C2-C3-S4-C5 -63°; C3-S4-C5-C6 171°; C5-C6-C7-C8 -115°; C6-C7-C8-C9 -129° | 2.7
4: C1-C2-C3-S4 110°; C2-C3-S4-C5 -68°; C3-S4-C5-C6 102°; C5-C6-C7-C8 114°; C6-C7-C8-C9 89° | 2.7
5: C1-C2-C3-S4 -120°; C2-C3-S4-C5 60°; C3-S4-C5-C6 -144°; C5-C6-C7-C8 115°; C6-C7-C8-C9 -49° | 5.8

C=C[C@@H](S/C=C/Cc1ccccc1)[C@H]1CO1

1: C1-C2-C3-S4 8°; C2-C3-S4-C5 69°; C3-S4-C5-C6 159°; C5-C6-C7-C8 10°; C6-C7-C8-C9 -91° | 0.0
2: C1-C2-C3-S4 -125°; C2-C3-S4-C5 -173°; C3-S4-C5-C6 -137°; C5-C6-C7-C8 -116°; C6-C7-C8-C9 -125° | 1.7
3: C1-C2-C3-S4 -118°; C2-C3-S4-C5 62°; C3-S4-C5-C6 146°; C5-C6-C7-C8 8°; C6-C7-C8-C9 85° | 2.5
4: C1-C2-C3-S4 115°; C2-C3-S4-C5 179°; C3-S4-C5-C6 125°; C5-C6-C7-C8 115°; C6-C7-C8-C9 -64° | 5.0
5: C1-C2-C3-S4 -119°; C2-C3-S4-C5 61°; C3-S4-C5-C6 96°; C5-C6-C7-C8 106°; C6-C7-C8-C9 95° | 5.4